Electron affinities of radicals (computed, gas phase, 298.15 K, machine-learned potential, ±1.8 kJ/mol):

| radical | anion | electron affinity (kJ/mol) |
| --- | --- | --- |
| C[N]C(=O)CCF | C[N-]C(=O)CCF | 278.1 |